A relaxed molecule, calculated positions (Å). Atoms in the order of the SMILES, hydrogens last

atom x y z
C1 -0.605 2.414 3.560
O2 -1.367 1.478 2.821
C3 -0.710 0.766 1.870
C4 -1.492 -0.139 1.145
C5 -0.919 -0.908 0.152
C6 0.444 -0.798 -0.145
C7 1.054 -1.640 -1.232
N8 0.385 -1.462 -2.506
C9 0.332 -0.183 -3.182
N10 -0.293 -2.497 -2.976
O11 -0.897 -2.269 -4.019
C12 1.207 0.105 0.579
C13 0.646 0.888 1.590
H14 -1.298 2.888 4.247
H15 0.187 1.919 4.124
H16 -0.167 3.170 2.905
H17 -2.544 -0.217 1.380
H18 -1.532 -1.605 -0.407
H19 0.970 -2.703 -1.008
H20 2.112 -1.396 -1.343
H21 -0.699 0.157 -3.260
H22 0.914 0.526 -2.601
H23 0.736 -0.277 -4.188
H24 2.263 0.207 0.361
H25 1.272 1.577 2.135

Bonds of each atom but hydrogen, with their lengths:
C1: O2 1.415, H14 1.085, H15 1.091, H16 1.092
O2: C1 1.415, C3 1.358
C3: O2 1.358, C4 1.399, C13 1.390
C4: C3 1.399, C5 1.380, H17 1.081
C5: C4 1.380, C6 1.399, H18 1.084
C6: C5 1.399, C7 1.504, C12 1.386
C7: C6 1.504, N8 1.450, H19 1.090, H20 1.091
N8: C7 1.450, C9 1.448, N10 1.324
C9: N8 1.448, H21 1.088, H22 1.086, H23 1.088
N10: N8 1.324, O11 1.227
O11: N10 1.227
C12: C6 1.386, C13 1.396, H24 1.083
C13: C3 1.390, C12 1.396, H25 1.079

Double bond: N10=O11
Aromatic bonds: C3:C4, C3:C13, C4:C5, C5:C6, C6:C12, C12:C13

SMILES: COc1ccc(CN(C)N=O)cc1